Calculated bonds broken and formed (gas phase, 298.15 K, bond dissociation enthalpies in kJ/mol, ±2 kJ/mol)

COCN=CCF + water, O → methyl hydroperoxide, COO + CN=CCF: ΔH 259.1 kJ/mol
  broken: O-C in COCN=CCF 318.4, O-H in water, O 496.4
  formed: O-O in methyl hydroperoxide, COO 184.3, C-H in CN=CCF 371.4

O=[N+]([O-])c1coc(CO)n1 + water, O → O=[N+]([O-])c1coc(C(O)O)n1 + hydrogen, [H][H]: ΔH 54.7 kJ/mol
  broken: C-H in O=[N+]([O-])c1coc(CO)n1 339.4, O-H in water, O 496.4
  formed: C-O in O=[N+]([O-])c1coc(C(O)O)n1 345.7, H-H in hydrogen, [H][H] 435.4

N#CC(=O)C(=O)OC(F)(F)F + ammonia, N → NC(F)(F)F + N#CC(=O)C(=O)O: ΔH -46.3 kJ/mol
  broken: C-O in N#CC(=O)C(=O)OC(F)(F)F 416.2, N-H in ammonia, N 448.6
  formed: C-N in NC(F)(F)F 436.3, O-H in N#CC(=O)C(=O)O 474.8